Weakest bonds of unstable molecules, computed (isolated molecules, 298.15 K, ±0.5 kcal/mol):

| molecule | weakest bond | bond dissociation enthalpy (kcal/mol) |
| --- | --- | --- |
| CN(C)C1CCN([N+](=O)[O-])CC1 | N-N | 48.7 |
| CC(O[N+](=O)[O-])c1ccc(C#N)cc1 | N-O | 41.9 |
| COC(=O)Cc1cccc(N[N+](=O)[O-])c1 | N-N | 34.9 |
| N#CC1CCN([N+](=O)[O-])CC1 | N-N | 48.3 |
| CN(C)[N+](=O)[O-] | N-N | 47.4 |
| O=[N+]([O-])NC1CC(S)CO1 | N-N | 49.4 |